# Proton affinities of C1CCC2(CCCc3nnns3)NNCCCC2C1 (computed, isolated molecules, 298.15 K, from a machine-learned potential, ±3 kJ/mol)

ion formed                        atom  proton affinity (kJ/mol)
C1CCC2(CCCc3nnns3)[NH2+]NCCCC2C1  N     1010
C1CCC2(CCCc3nnns3)N[NH2+]CCCC2C1  N     993
C1CCC2(CCCc3n[nH+]ns3)NNCCCC2C1   N     888
C1CCC2(CCCc3nn[nH+]s3)NNCCCC2C1   N     843